## Reaction energies (computed, gas phase, 298.15 K, machine-learned potential, ±0.04 eV)

reaction: type; heat of reaction (eV); Gibbs energy of reaction (eV)
propane, CCC + CCOC(=O)c1cccc(C(=O)O)c1 ⇌ CC(C)COC(=O)c1cccc(C(=O)O)c1 + methane, C: reverse of the exchange of groups with methane; -0.191; -0.089
COC(=O)c1cccc(C(=O)OCC(C)C)c1 + water, O ⇌ CC(C)COC(=O)c1cccc(C(=O)O)c1 + methanol, CO: reverse of the esterification with methanol; 0.224; 0.179
CC(C)COC(=O)c1cccc(C(=O)O)c1[N+](=O)[O-] + water, O ⇌ CC(C)COC(=O)c1cccc(C(=O)O)c1 + nitric acid, O[N+](=O)[O-]: reverse of the nitration of the aromatic ring with nitric acid; 0.826; 0.739
CC(C)(Cl)COC(=O)c1cccc(C(=O)O)c1 + hydrogen chloride, Cl ⇌ CC(C)COC(=O)c1cccc(C(=O)O)c1 + chlorine, ClCl: reverse of the chlorination of a saturated carbon; 1.405; 1.364